**Acidities (computed, isolated molecules, 298.15 K, from a machine-learned potential, ±0.6 kcal/mol)**

O=C(C=CCO)Oc1ccccc1

ion formed: atom; deprotonation enthalpy (kcal/mol)
O=C(C=CC[O-])Oc1ccccc1: O; 362.1

C=CC(CC(C)=O)OC(=O)CCCO

C=CC([CH-]C(C)=O)OC(=O)CCCO: C; 343.8
C=CC(CC([CH2-])=O)OC(=O)CCCO: C; 350.7
C=CC(CC(C)=O)OC(=O)[CH-]CCO: C; 351.6
C=CC(CC(C)=O)OC(=O)CCC[O-]: O; 359.6

CC(=O)OOC(=O)CC(F)(F)F

CC(=O)OOC(=O)[CH-]C(F)(F)F: C; 342.7

CS(=O)(=O)COS(=O)(=O)c1ccccc1

CS(=O)(=O)[CH-]OS(=O)(=O)c1ccccc1: C; 350.4
[CH2-]S(=O)(=O)COS(=O)(=O)c1ccccc1: C; 352.8

CC(=O)NC=C(O)Cc1ccc(F)cc1

CC(=O)NC=C([O-])Cc1ccc(F)cc1: O; 340.2
CC(=O)[N-]C=C(O)Cc1ccc(F)cc1: N; 343.1
[CH2-]C(=O)NC=C(O)Cc1ccc(F)cc1: C; 360.5

CN(C)c1ccc(F)[nH]1

CN(C)c1ccc(F)[n-]1: N; 345.5

CC(=O)c1cccc(C(=O)CN(C)C)c1

CC(=O)c1cccc(C(=O)[CH-]N(C)C)c1: C; 353.1
[CH2-]C(=O)c1cccc(C(=O)CN(C)C)c1: C; 357.6